## Bonds broken and formed, calculated (isolated molecules, 298.15 K, bond dissociation enthalpies in kJ/mol, ±1.8 kJ/mol)

C=C(C)COO + O -> C=C(O)COO + C; broken C-C in C=C(C)COO 422.2, O-H in O 496.4; formed C-O in C=C(O)COO 462.0, C-H in C 438.0; ΔH 918.6 - 900.0 = 18.6 kJ/mol

C=CCOO + S -> OOCC=CS + [H][H]; broken C-H in C=CCOO 466.6, S-H in S 380.5; formed C-S in OOCC=CS 366.3, H-H in [H][H] 435.4; ΔH 847.1 - 801.7 = 45.4 kJ/mol

CC(=O)COO + Br -> CBr + O=CCOO; broken C-C in CC(=O)COO 358.3, Br-H in Br 364.7; formed C-Br in CBr 293.5, C-H in O=CCOO 374.7; ΔH 723.0 - 668.2 = 54.8 kJ/mol